**Enthalpies of isomers, calculated (gas phase, 298.15 K, ±1.8 kJ/mol)**

C14H19N5O3S2:

isomer: relative enthalpy (kJ/mol)
- CSc1nc2c(/C=N\O)c(S(=O)(=O)NC3CCCCC3)ncc2[nH]1: 3
- CSc1nc2c(/C=N/O)c(S(=O)(=O)NC3CCCCC3)ncc2[nH]1: 0

C10H16N2:

- CCc1cccc(NCCN)c1: 16
- CCc1cnc(C(C)(C)C)cn1: 1
- CC(C)c1cnc(C(C)C)cn1: 0